## Enthalpies of isomers of C4H8O2Si, calculated (gas phase, 298.15 K, from a machine-learned potential, ±0.7 kJ/mol)

isomer: ΔH relative to the lowest isomer listed (kJ/mol)
O=C[C@H]([SiH3])/C=C\O: 0
O=C[C@H]([SiH3])/C=C/O: 16